## Calculated acidities (isolated molecules, 298.15 K, ±2 kJ/mol)

### CCC=CCC#N

{"ion_formed": "CCC=C[CH-]C#N", "atom": "C", "deprotonation_enthalpy_kj_per_mol": 1499}

### NCC1CCCOC1

{"ion_formed": "[NH-]CC1CCCOC1", "atom": "N", "deprotonation_enthalpy_kj_per_mol": 1643}

### C#CCSCS(C)(=O)=O

{"ion_formed": "C#CCS[CH-]S(C)(=O)=O", "atom": "C", "deprotonation_enthalpy_kj_per_mol": 1467}
{"ion_formed": "C#CCSCS([CH2-])(=O)=O", "atom": "C", "deprotonation_enthalpy_kj_per_mol": 1511}
{"ion_formed": "[C-]#CCSCS(C)(=O)=O", "atom": "C", "deprotonation_enthalpy_kj_per_mol": 1516}

### CC1CCCNCNC1

{"ion_formed": "CC1CCC[N-]CNC1", "atom": "N", "deprotonation_enthalpy_kj_per_mol": 1609}
{"ion_formed": "CC1CCCNC[N-]C1", "atom": "N", "deprotonation_enthalpy_kj_per_mol": 1611}